## Deprotonation enthalpies (calculated, isolated molecules, 298.15 K, ±0.4 kcal/mol)

### CSC(=O)CCCO

ion formed: atom; deprotonation enthalpy (kcal/mol)
- CSC(=O)[CH-]CCO: C; 352.7
- CSC(=O)CCC[O-]: O; 370.5

### CSC(=O)CCF

- CSC(=O)[CH-]CF: C; 351.9

### CSC(=O)CCN

- CSC(=O)[CH-]CN: C; 358.2
- CSC(=O)CC[NH-]: N; 387.8

### CSC(=O)CCO

- CSC(=O)[CH-]CO: C; 355.6
- CSC(=O)CC[O-]: O; 368.2

### CSC(=O)CF

- CSC(=O)[CH-]F: C; 359.7

### CSC(=O)CN(C)C

- CSC(=O)[CH-]N(C)C: C; 361.0